**Geometry of CS[C@H]1C[C@@H](C(C)C)C(=O)O1, C8H14O2S, computed (isolated molecules, Å, at the energy minimum)**

Rotational constants (GHz): 1.765, 0.557, 0.483

25
C8H14O2S
H 0.862 0.913 -1.481
H -2.293 2.844 -1.595
H 2.455 -3.006 1.906
C -1.522 1.871 0.851
H 1.551 -1.799 -0.775
H -2.199 1.016 0.864
H -1.055 2.065 -2.582
C 1.286 0.723 0.561
H -0.877 1.817 1.726
C 0.273 0.765 -0.569
H -0.592 -1.011 -1.548
H 1.633 -4.577 1.830
H -2.247 1.089 -1.719
H 2.384 -3.913 0.370
C 1.852 -3.663 1.285
H -0.103 2.833 -0.411
S 0.271 -2.886 0.907
H -1.151 -0.720 0.104
H -2.133 2.769 0.942
C -0.295 -0.650 -0.567
C -1.626 1.985 -1.656
O 1.788 1.644 1.134
C 0.860 -1.467 0.002
O 1.590 -0.568 0.860
C -0.712 1.927 -0.439